# Calculated effects of one substituent (gas phase, 298.15 K, from a machine-learned potential, ±2 kJ/mol)

## Bond dissociation enthalpy

substituent	molecule	product	bond dissociation enthalpy (kJ/mol)
mercapto	NCNC(=S)NS	NCN[C]=S + [NH]S	316.6
carboxymethyl	NCNC(=S)NCC(=O)O	NCN[C]=S + [NH]CC(=O)O	376.8
isopropyl	CC(C)NC(=S)NCN	CC(C)[NH] + NCN[C]=S	382.4
2-oxopropyl	CC(=O)CNC(=S)NCN	CC(=O)C[NH] + NCN[C]=S	383.4
H	NCNC(N)=S	NCN[C]=S + [NH2]	387.0
methoxycarbonyl	COC(=O)NC(=S)NCN	COC([NH])=O + NCN[C]=S	422.4
carboxy	NCNC(=S)NC(=O)O	NCN[C]=S + [NH]C(=O)O	422.6

## Deprotonation enthalpy

substituent	molecule	product	deprotonation enthalpy (kJ/mol)
acetoxy	CC(=O)ONC(=O)NC1CC1	CC(=O)O[N-]C(=O)NC1CC1	1435.4
2-furyl	O=C(Nc1ccco1)NC1CC1	O=C([N-]c1ccco1)NC1CC1	1441.5
silyl	O=C(N[SiH3])NC1CC1	O=C([N-][SiH3])NC1CC1	1477.1
isopropyl	CC(C)NC(=O)NC1CC1	CC(C)[N-]C(=O)NC1CC1	1508.3
ethyl	CCNC(=O)NC1CC1	CC[N-]C(=O)NC1CC1	1514.6
H	NC(=O)NC1CC1	[NH-]C(=O)NC1CC1	1518.2

## Proton affinity

substituent	molecule	product	proton affinity (kJ/mol)
chloro	NC(Cl)C(=O)NCBr	NC(Cl)C(=[OH+])NCBr	861.3
trifluoromethyl	NC(C(=O)NCBr)C(F)(F)F	NC(C(=[OH+])NCBr)C(F)(F)F	864.1
carboxy	NC(C(=O)O)C(=O)NCBr	NC(C(=O)O)C(=[OH+])NCBr	874.3
mercapto	NC(S)C(=O)NCBr	NC(S)C(=[OH+])NCBr	881.1
acetyl	CC(=O)C(N)C(=O)NCBr	CC(=O)C(N)C(=[OH+])NCBr	885.0
hydroxymethyl	NC(CO)C(=O)NCBr	NC(CO)C(=[OH+])NCBr	902.4
4-fluorophenyl	NC(C(=O)NCBr)c1ccc(F)cc1	NC(C(=[OH+])NCBr)c1ccc(F)cc1	903.0
tert-butyl	CC(C)(C)C(N)C(=O)NCBr	CC(C)(C)C(N)C(=[OH+])NCBr	909.3